Computed bond strengths (gas phase, 298.15 K, ±0.02 eV)

**NS(=O)(=O)C#Cc1nc(F)nc2c1ccc1ccccc12**

bond: radicals formed; bond dissociation enthalpy (eV)
C-C: [C]#CS(N)(=O)=O + Fc1n[c]c2ccc3ccccc3c2n1; 5.827
C-F: NS(=O)(=O)C#Cc1n[c]nc2c1ccc1ccccc12 + fluorine atom, [F]; 5.600
C-H: NS(=O)(=O)C#Cc1nc(F)nc2c1ccc1ccc[c]c12 + hydrogen atom, [H]; 4.977
C-H: NS(=O)(=O)C#Cc1nc(F)nc2c1[c]cc1ccccc12 + hydrogen atom, [H]; 4.960
C-H: NS(=O)(=O)C#Cc1nc(F)nc2c1c[c]c1ccccc12 + hydrogen atom, [H]; 4.931
C-H: NS(=O)(=O)C#Cc1nc(F)nc2c1ccc1[c]cccc12 + hydrogen atom, [H]; 4.928
C-H: NS(=O)(=O)C#Cc1nc(F)nc2c1ccc1cc[c]cc12 + hydrogen atom, [H]; 4.906
C-H: NS(=O)(=O)C#Cc1nc(F)nc2c1ccc1c[c]ccc12 + hydrogen atom, [H]; 4.900
N-H: [NH]S(=O)(=O)C#Cc1nc(F)nc2c1ccc1ccccc12 + hydrogen atom, [H]; 4.706
C-S: N[S](=O)=O + [C]#Cc1nc(F)nc2c1ccc1ccccc12; 4.273
N-S: amino radical, [NH2] + O=[S](=O)C#Cc1nc(F)nc2c1ccc1ccccc12; 3.513

**C=Cc1cccnc1F**

C-F: C=Cc1[c]nccc1 + fluorine atom, [F]; 5.417
C-C: vinyl radical, [CH]=C + Fc1[c]cccn1; 5.104
C-H: C=Cc1c[c]cnc1F + hydrogen atom, [H]; 4.965
C-H: C=Cc1[c]ccnc1F + hydrogen atom, [H]; 4.876
C-H: [CH]=Cc1cccnc1F + hydrogen atom, [H]; 4.814
C-H: C=Cc1cc[c]nc1F + hydrogen atom, [H]; 4.728
C-H: C=[C]c1cccnc1F + hydrogen atom, [H]; 4.492

**CC#CC(=O)C1CO1**

C-C: methyl radical, [CH3] + [C]#CC(=O)C1CO1; 5.501
C-C: [C]#CC + O=[C]C1CO1; 5.097
C-H: CC#CC(=O)C1[CH]O1 + hydrogen atom, [H]; 4.506
C-H: CC#CC(=O)[C]1CO1 + hydrogen atom, [H]; 4.246
C-H: [CH2]C#CC(=O)C1CO1 + hydrogen atom, [H]; 3.913
C-C: CC#C[C]=O + [CH]1CO1; 3.788

**C[SiH2]P(C)C**

C-H: [CH2][SiH2]P(C)C + hydrogen atom, [H]; 4.369
C-H: [CH2]P(C)[SiH2]C + hydrogen atom, [H]; 4.142
Si-H: C[SiH]P(C)C + hydrogen atom, [H]; 3.963
C-Si: methyl radical, [CH3] + CP(C)[SiH2]; 3.721
C-P: C[SiH2][P]C + methyl radical, [CH3]; 3.127
P-Si: C[SiH2] + C[P]C; 3.053

**SC1CCCCN1**

C-H: SC1CC[CH]CN1 + hydrogen atom, [H]; 4.361
C-H: SC1[CH]CCCN1 + hydrogen atom, [H]; 4.301
C-H: SC1C[CH]CCN1 + hydrogen atom, [H]; 4.295
N-H: SC1CCCC[N]1 + hydrogen atom, [H]; 4.193
C-H: SC1CCC[CH]N1 + hydrogen atom, [H]; 4.003
C-H: S[C]1CCCCN1 + hydrogen atom, [H]; 3.834
S-H: [S]C1CCCCN1 + hydrogen atom, [H]; 3.781
C-S: sulfanyl radical, [SH] + [CH]1CCCCN1; 3.007

**C=COC(C=C)C1CCC1**

C-H: [CH]=COC(C=C)C1CCC1 + hydrogen atom, [H]; 4.872
C-H: [CH]=CC(OC=C)C1CCC1 + hydrogen atom, [H]; 4.824
C-H: C=[C]C(OC=C)C1CCC1 + hydrogen atom, [H]; 4.715
C-H: C=[C]OC(C=C)C1CCC1 + hydrogen atom, [H]; 4.712
C-O: vinyl radical, [CH]=C + C=CC([O])C1CCC1; 4.359
C-H: C=COC(C=C)C1C[CH]C1 + hydrogen atom, [H]; 4.339
C-H: C=COC(C=C)C1[CH]CC1 + hydrogen atom, [H]; 4.338
C-H: C=COC(C=C)[C]1CCC1 + hydrogen atom, [H]; 4.291
C-C: C=CO[CH]C1CCC1 + vinyl radical, [CH]=C; 4.194
C-H: C=CO[C](C=C)C1CCC1 + hydrogen atom, [H]; 3.587
C-C: C=C[CH]OC=C + [CH]1CCC1; 3.245
C-O: C=C[O] + C=C[CH]C1CCC1; 2.249

**C=C(COC=CNC(C)=O)S(C)=O**

C-H: C=C(COC=[C]NC(C)=O)S(C)=O + hydrogen atom, [H]; 4.905
C-N: [CH]=COCC(=C)S(C)=O + CC([NH])=O; 4.836
C-H: [CH]=C(COC=CNC(C)=O)S(C)=O + hydrogen atom, [H]; 4.798
C-H: C=C(CO[C]=CNC(C)=O)S(C)=O + hydrogen atom, [H]; 4.776
C-O: C=C(C[O])S(C)=O + [CH]=CNC(C)=O; 4.451
C-H: [CH2]S(=O)C(=C)COC=CNC(C)=O + hydrogen atom, [H]; 4.383
C-C: C=[C]S(C)=O + [CH2]OC=CNC(C)=O; 4.247
C-H: [CH2]C(=O)NC=COCC(=C)S(C)=O + hydrogen atom, [H]; 4.234
N-H: C=C(COC=C[N]C(C)=O)S(C)=O + hydrogen atom, [H]; 4.044
C-C: C=C(COC=CN[C]=O)S(C)=O + methyl radical, [CH3]; 3.927
C-H: C=C([CH]OC=CNC(C)=O)S(C)=O + hydrogen atom, [H]; 3.649
C-N: C=C(COC=C[NH])S(C)=O + acetyl radical, C[C]=O; 3.556
C-S: C=[C]COC=CNC(C)=O + C[S]=O; 2.835
C-S: C=C(COC=CNC(C)=O)[S]=O + methyl radical, [CH3]; 2.282
C-O: [CH2]C(=C)S(C)=O + CC(=O)NC=C[O]; 1.765

**C=CCC(C)CCc1ccccc1**

C-H: C=CCC(C)CCc1cc[c]cc1 + hydrogen atom, [H]; 4.893
C-H: C=CCC(C)CCc1c[c]ccc1 + hydrogen atom, [H]; 4.882
C-H: C=CCC(C)CCc1[c]cccc1 + hydrogen atom, [H]; 4.878
C-H: [CH]=CCC(C)CCc1ccccc1 + hydrogen atom, [H]; 4.839
C-H: C=[C]CC(C)CCc1ccccc1 + hydrogen atom, [H]; 4.679
C-C: [CH2]CC(C)CC=C + phenyl radical, [c]1ccccc1; 4.466
C-H: [CH2]C(CC=C)CCc1ccccc1 + hydrogen atom, [H]; 4.410
C-C: vinyl radical, [CH]=C + [CH2]C(C)CCc1ccccc1; 4.361
C-H: C=CCC(C)[CH]Cc1ccccc1 + hydrogen atom, [H]; 4.297
C-H: C=CC[C](C)CCc1ccccc1 + hydrogen atom, [H]; 4.222
C-C: C=CC[CH]CCc1ccccc1 + methyl radical, [CH3]; 3.857
C-C: C=CC[CH]C + [CH2]Cc1ccccc1; 3.850
C-H: C=CCC(C)C[CH]c1ccccc1 + hydrogen atom, [H]; 3.798
C-H: C=C[CH]C(C)CCc1ccccc1 + hydrogen atom, [H]; 3.679
C-C: [CH2]C(C)CC=C + benzyl radical, [CH2]c1ccccc1; 3.359
C-C: allyl radical, [CH2]C=C + C[CH]CCc1ccccc1; 3.192